Proton affinities (calculated, gas phase, 298.15 K, from a machine-learned potential, ±2 kJ/mol):

CC(C)(C)c1ccc(C(N)=O)[nH]1

| ion formed | atom | proton affinity (kJ/mol) |
| --- | --- | --- |
| CC(C)(C)c1ccc(C(N)=[OH+])[nH]1 | O | 908.5 |

CC(C)c1ccc(C#N)[nH]1

| ion formed | atom | proton affinity (kJ/mol) |
| --- | --- | --- |
| CC(C)c1ccc(C#[NH+])[nH]1 | N | 843.2 |

CC(C)c1ccc(O)[nH]1

| ion formed | atom | proton affinity (kJ/mol) |
| --- | --- | --- |
| CC(C)c1ccc([OH2+])[nH]1 | O | 737.9 |

CCc1ccc(C#N)[nH]1

| ion formed | atom | proton affinity (kJ/mol) |
| --- | --- | --- |
| CCc1ccc(C#[NH+])[nH]1 | N | 841.2 |